Calculated positions (nm), relaxed molecules. Atoms in the order of the SMILES, hydrogens last

C=C[C@@H](O/C=C\C(N)=O)C(=C)C

Bonds of each atom but hydrogen, with their lengths:
C1: C2 0.1330, H13 0.1080, H14 0.1080
C2: C1 0.1330, C3 0.1499, H15 0.1083
C3: C2 0.1499, O4 0.1432, C10 0.1510, H16 0.1095
O4: C3 0.1432, C5 0.1357
C5: O4 0.1357, C6 0.1337, H17 0.1084
C6: C5 0.1337, C7 0.1482, H18 0.1078
C7: C6 0.1482, N8 0.1360, O9 0.1221
N8: C7 0.1360, H19 0.1002, H20 0.1002
O9: C7 0.1221
C10: C3 0.1510, C11 0.1334, C12 0.1497
C11: C10 0.1334, H21 0.1081, H22 0.1083
C12: C10 0.1497, H23 0.1091, H24 0.1092, H25 0.1087

Angles: C1–C2–C3 125°, C2–C3–O4 108°, C2–C3–C10 112°, O4–C3–C10 110°, C3–O4–C5 115°, O4–C5–C6 124°, C5–C6–C7 128°, C6–C7–N8 117°, C6–C7–O9 121°, N8–C7–O9 122°, C3–C10–C11 120°, C3–C10–C12 116°, C11–C10–C12 124°

C3 [C@@H]: H16, O4, C10 clockwise seen from C2
C5=C6 Z: O4 and C7 on the same side

25
C=C[C@@H](O/C=C\C(N)=O)C(=C)C
C 0.2557 0.0241 -0.1262
C 0.1616 -0.0664 -0.1517
C 0.0509 -0.1054 -0.0585
O 0.0574 -0.0206 0.0567
C -0.0203 -0.0605 0.1605
C -0.0574 0.0202 0.2604
C -0.0298 0.1648 0.2771
N 0.0358 0.2279 0.1761
O -0.0669 0.2238 0.3773
C -0.0845 -0.0943 -0.1245
C -0.1550 -0.2045 -0.1504
C -0.1313 0.0440 -0.1576
H 0.2593 0.0771 -0.0322
H 0.3322 0.0457 -0.1993
H 0.1604 -0.1192 -0.2463
H 0.0661 -0.2090 -0.0264
H -0.0492 -0.1650 0.1592
H -0.1145 -0.0232 0.3409
H 0.0700 0.1770 0.0968
H 0.0570 0.3250 0.1885
H -0.1183 -0.3025 -0.1231
H -0.2510 -0.1993 -0.2002
H -0.1436 0.1032 -0.0668
H -0.0581 0.0956 -0.2200
H -0.2264 0.0412 -0.2101

O=CCC=C=CS

Bonds of each atom but hydrogen, with their lengths:
O1: C2 0.1205
C2: O1 0.1205, C3 0.1507, H8 0.1104
C3: C2 0.1507, C4 0.1501, H9 0.1096, H10 0.1091
C4: C3 0.1501, C5 0.1308, H11 0.1083
C5: C4 0.1308, C6 0.1306
C6: C5 0.1306, S7 0.1767, H12 0.1082
S7: C6 0.1767, H13 0.1337

Angles: O1–C2–C3 125°, C2–C3–C4 113°, C3–C4–C5 123°, C4–C5–C6 179°, C5–C6–S7 126°

13
O=CCC=C=CS
O 0.0532 -0.1878 -0.1988
C 0.0735 -0.2101 -0.0821
C 0.0888 -0.1039 0.0237
C 0.0681 0.0354 -0.0281
C -0.0116 0.1218 0.0293
C -0.0937 0.2058 0.0863
S -0.2650 0.2251 0.0476
H 0.0833 -0.3138 -0.0456
H 0.1896 -0.1159 0.0650
H 0.0200 -0.1263 0.1054
H 0.1223 0.0635 -0.1176
H -0.0603 0.2727 0.1645
H -0.2679 0.1334 -0.0497